Computed bond lengths and angles (gas phase, atoms numbered as in the SMILES, hydrogens last)

CNCCOc1cc(C#N)nc(CN)n1:

bond: length (Å)
C1-N2: 1.457
N2-C3: 1.454
C3-C4: 1.518
C4-O5: 1.440
O5-C6: 1.329
C6:C7: 1.406
C7:C8: 1.373
C8-C9: 1.444
C9#N10: 1.157
C8:N11: 1.349
N11:C12: 1.321
C12-C13: 1.512
C13-N14: 1.445
C12:N15: 1.347
N15:C6: 1.318

angle: value (degrees)
C1-N2-C3: 112.8
N2-C3-C4: 109.0
C3-C4-O5: 110.9
C4-O5-C6: 117.5
O5-C6-C7: 116.8
O5-C6-N15: 120.9
C7-C6-N15: 122.3
C6-C7-C8: 115.3
C7-C8-C9: 119.7
C7-C8-N11: 123.8
C9-C8-N11: 116.4
C8-C9-N10: 178.4
C8-N11-C12: 115.3
N11-C12-C13: 118.6

FC(F)c1cc(O[C@H]2CCC[C@H]3CSC[C@H]32)cc2nncnc12:

bond: length (Å)
F1-C2: 1.358
C2-F3: 1.360
C2-C4: 1.500
C4:C5: 1.363
C5:C6: 1.426
C6-O7: 1.349
O7-C8: 1.434
C8-C9: 1.516
C9-C10: 1.525
C10-C11: 1.524
C11-C12: 1.526
C12-C13: 1.524
C13-S14: 1.825
S14-C15: 1.823
C15-C16: 1.529
C6:C17: 1.372
C17:C18: 1.415
C18:N19: 1.359
N19:N20: 1.303
N20:C21: 1.357
C21:N22: 1.315
N22:C23: 1.347
C23:C4: 1.423
C16-C8: 1.526
C23:C18: 1.409
C16-C12: 1.535

angle: value (degrees)
F1-C2-F3: 106.9
F1-C2-C4: 110.3
F3-C2-C4: 109.6
C2-C4-C5: 121.7
C2-C4-C23: 119.0
C5-C4-C23: 119.3
C4-C5-C6: 121.5
C5-C6-O7: 113.5
C5-C6-C17: 120.4
O7-C6-C17: 126.1
C6-O7-C8: 118.7
O7-C8-C9: 106.6
O7-C8-C16: 111.1
C9-C8-C16: 113.1

FC(F)c1cc(O[C@H]2CCC[C@H]3CSC[C@@H]32)cc2nncnc12:

bond: length (Å)
F1-C2: 1.357
C2-F3: 1.360
C2-C4: 1.501
C4:C5: 1.363
C5:C6: 1.426
C6-O7: 1.349
O7-C8: 1.437
C8-C9: 1.534
C9-C10: 1.523
C10-C11: 1.534
C11-C12: 1.537
C12-C13: 1.523
C13-S14: 1.823
S14-C15: 1.824
C15-C16: 1.523
C6:C17: 1.372
C17:C18: 1.416
C18:N19: 1.359
N19:N20: 1.303
N20:C21: 1.357
C21:N22: 1.315
N22:C23: 1.347
C23:C4: 1.423
C16-C8: 1.522
C23:C18: 1.409
C16-C12: 1.527

angle: value (degrees)
F1-C2-F3: 106.9
F1-C2-C4: 110.4
F3-C2-C4: 109.5
C2-C4-C5: 121.8
C2-C4-C23: 118.9
C5-C4-C23: 119.3
C4-C5-C6: 121.4
C5-C6-O7: 113.6
C5-C6-C17: 120.5
O7-C6-C17: 125.9
C6-O7-C8: 118.1
O7-C8-C9: 111.3
O7-C8-C16: 105.6
C9-C8-C16: 112.2

FC(F)c1cc(O[C@H]2CCC[C@@H]3CSC[C@@H]32)cc2nncnc12:

bond: length (Å)
F1-C2: 1.360
C2-F3: 1.358
C2-C4: 1.500
C4:C5: 1.363
C5:C6: 1.426
C6-O7: 1.348
O7-C8: 1.439
C8-C9: 1.524
C9-C10: 1.525
C10-C11: 1.524
C11-C12: 1.526
C12-C13: 1.524
C13-S14: 1.826
S14-C15: 1.821
C15-C16: 1.529
C6:C17: 1.372
C17:C18: 1.415
C18:N19: 1.359
N19:N20: 1.303
N20:C21: 1.357
C21:N22: 1.315
N22:C23: 1.348
C23:C4: 1.422
C16-C8: 1.523
C23:C18: 1.410
C16-C12: 1.532

angle: value (degrees)
F1-C2-F3: 106.8
F1-C2-C4: 109.5
F3-C2-C4: 110.3
C2-C4-C5: 121.7
C2-C4-C23: 119.0
C5-C4-C23: 119.3
C4-C5-C6: 121.5
C5-C6-O7: 113.5
C5-C6-C17: 120.4
O7-C6-C17: 126.1
C6-O7-C8: 118.8
O7-C8-C9: 110.1
O7-C8-C16: 105.0
C9-C8-C16: 113.0